Proton affinities, calculated (gas phase, 298.15 K, ±0.02 eV):

**C=C(C)C=CC=O**

| ion formed | atom | proton affinity (eV) |
| --- | --- | --- |
| C=C(C)C=CC=[OH+] | O | 8.841 |

**C=C(C)C=CS**

| ion formed | atom | proton affinity (eV) |
| --- | --- | --- |
| C=C(C)C=C[SH2+] | S | 8.227 |

**C=C(C=CC#N)CO**

| ion formed | atom | proton affinity (eV) |
| --- | --- | --- |
| C=C(C=CC#[NH+])CO | N | 8.541 |
| C=C(C=CC#N)C[OH2+] | O | 8.404 |

**C=C(C=CC=O)C1CO1**

| ion formed | atom | proton affinity (eV) |
| --- | --- | --- |
| C=C(C=CC=O)C1C[OH+]1 | O | 8.808 |
| C=C(C=CC=[OH+])C1CO1 | O | 8.767 |